Geometry, computed (isolated molecules, Å, at the energy minimum):

**CC(=O)N[C@H]1[C@H](CN)CCC[C@]1(Nc1nncnc1C)P(C)C, C15H27N6OP**

Rotational constants (GHz): 0.280, 0.200, 0.194

50
CC(=O)N[C@H]1[C@H](CN)CCC[C@]1(Nc1nncnc1C)P(C)C
C -2.33 -0.21 3.53
C -2.38 0.06 2.05
O -3.44 0.17 1.45
N -1.17 0.17 1.45
C -1.05 0.41 0.03
C -0.69 1.85 -0.34
C -1.56 2.85 0.43
N -1.27 4.26 0.19
C -0.87 2.01 -1.85
C -0.08 0.99 -2.65
C -0.34 -0.44 -2.18
C -0.11 -0.61 -0.67
N 1.34 -0.36 -0.50
C 2.11 -0.37 0.62
N 1.56 -0.25 1.82
N 2.34 -0.26 2.91
C 3.64 -0.37 2.74
N 4.28 -0.47 1.56
C 3.53 -0.46 0.49
C 4.18 -0.55 -0.85
P -0.46 -2.34 0.01
C -2.24 -2.54 -0.38
C 0.25 -3.38 -1.34
H -2.94 -1.09 3.75
H -2.77 0.63 4.06
H -1.32 -0.38 3.90
H -0.31 0.01 1.96
H -2.04 0.21 -0.37
H 0.36 2.04 -0.08
H -1.44 2.68 1.50
H -2.61 2.67 0.20
H -0.30 4.47 0.40
H -1.42 4.51 -0.78
H -0.59 3.01 -2.16
H -1.94 1.90 -2.07
H 0.99 1.21 -2.56
H -0.33 1.06 -3.71
H -1.38 -0.71 -2.40
H 0.29 -1.14 -2.73
H 1.86 -0.49 -1.35
H 4.24 -0.38 3.64
H 3.92 0.31 -1.47
H 3.87 -1.46 -1.38
H 5.26 -0.58 -0.72
H -2.51 -3.57 -0.14
H -2.47 -2.36 -1.43
H -2.85 -1.88 0.24
H 0.13 -4.42 -1.05
H 1.32 -3.19 -1.44
H -0.24 -3.24 -2.30

**C[C@H](CS(C)(=O)=O)OC(=O)COc1ccccc1, C12H16O5S**

Rotational constants (GHz): 0.580, 0.253, 0.227

34
C[C@H](CS(C)(=O)=O)OC(=O)COc1ccccc1
C 1.09 2.60 -0.61
C -0.22 2.23 0.04
C -0.11 2.22 1.55
S -1.62 1.75 2.39
C -1.59 -0.01 2.46
O -2.73 2.15 1.57
O -1.51 2.24 3.74
O -0.60 0.88 -0.33
C -1.19 0.74 -1.51
O -1.36 1.62 -2.31
C -1.69 -0.67 -1.74
O -1.24 -1.61 -0.79
C 0.08 -1.98 -0.85
C 0.99 -1.50 -1.79
C 2.31 -1.95 -1.74
C 2.73 -2.85 -0.77
C 1.81 -3.31 0.17
C 0.49 -2.88 0.13
H 0.98 2.61 -1.69
H 1.40 3.59 -0.29
H 1.87 1.89 -0.33
H -1.02 2.89 -0.27
H 0.09 3.22 1.92
H 0.68 1.56 1.91
H -0.73 -0.32 3.06
H -1.54 -0.42 1.46
H -2.51 -0.29 2.96
H -2.77 -0.64 -1.64
H -1.44 -0.96 -2.76
H 0.70 -0.80 -2.55
H 3.01 -1.58 -2.47
H 3.75 -3.18 -0.74
H 2.12 -4.01 0.93
H -0.24 -3.23 0.85

**C/C(=C/c1ccncc1)C(F)(F)F, C9H8F3N**

Rotational constants (GHz): 1.704, 0.495, 0.436

21
C/C(=C/c1ccncc1)C(F)(F)F
C 1.81 2.43 -0.68
C 1.09 1.25 -0.10
C 0.17 0.57 -0.80
C -0.68 -0.57 -0.40
C -0.85 -1.64 -1.28
C -1.67 -2.69 -0.91
N -2.34 -2.74 0.24
C -2.19 -1.71 1.07
C -1.39 -0.61 0.80
C 1.47 0.91 1.31
F 2.73 1.27 1.56
F 0.70 1.57 2.20
F 1.37 -0.39 1.60
H 1.42 2.67 -1.66
H 1.68 3.31 -0.04
H 2.88 2.24 -0.75
H 0.03 0.89 -1.83
H -0.34 -1.66 -2.23
H -1.80 -3.54 -1.58
H -2.75 -1.75 1.99
H -1.32 0.20 1.51

**C/C(=C\c1ccncc1)C(F)(F)F, C9H8F3N**

Rotational constants (GHz): 2.129, 0.371, 0.343

21
C/C(=C\c1ccncc1)C(F)(F)F
C -0.85 -1.77 0.91
C -0.61 -0.39 1.43
C -0.08 0.65 0.77
C 0.42 0.64 -0.61
C 0.18 1.74 -1.43
C 0.66 1.73 -2.74
N 1.35 0.72 -3.27
C 1.59 -0.32 -2.47
C 1.16 -0.41 -1.15
C -1.06 -0.18 2.85
F -2.38 -0.38 2.97
F -0.80 1.03 3.33
F -0.47 -1.07 3.67
H -1.82 -2.13 1.26
H -0.09 -2.47 1.28
H -0.84 -1.78 -0.17
H -0.04 1.61 1.28
H -0.37 2.60 -1.06
H 0.47 2.58 -3.39
H 2.17 -1.12 -2.90
H 1.41 -1.27 -0.56

**N#Cn1c(Cl)c(N)c(N)c1CO, C6H7ClN4O**

Rotational constants (GHz): 1.049, 0.737, 0.442

19
N#Cn1c(Cl)c(N)c(N)c1CO
N -1.44 1.54 -3.21
C -0.83 1.17 -2.29
N -0.15 0.73 -1.22
C 1.23 0.81 -1.05
Cl 2.24 1.52 -2.21
C 1.54 0.23 0.14
N 2.80 0.00 0.70
C 0.32 -0.23 0.73
N 0.25 -0.82 1.99
C -0.71 0.09 -0.10
C -2.18 -0.13 0.05
O -2.45 -1.44 0.55
H 2.85 0.33 1.66
H 3.54 0.43 0.16
H 1.03 -1.44 2.16
H -0.62 -1.30 2.13
H -2.60 0.54 0.79
H -2.69 0.05 -0.89
H -2.13 -2.07 -0.10

**N#Cc1ccc(C[C@H](C#N)CF)cc1, C11H9FN2**

Rotational constants (GHz): 1.267, 0.395, 0.339

23
N#Cc1ccc(C[C@H](C#N)CF)cc1
N 2.29 1.66 -4.45
C 1.69 1.42 -3.49
C 0.95 1.12 -2.30
C 1.29 1.73 -1.09
C 0.56 1.43 0.05
C -0.50 0.54 0.01
C -1.27 0.20 1.26
C -0.61 -0.91 2.10
C 0.69 -0.48 2.63
N 1.72 -0.14 3.02
C -0.41 -2.20 1.32
F -1.64 -2.62 0.84
C -0.84 -0.06 -1.20
C -0.12 0.22 -2.36
H 2.12 2.42 -1.06
H 0.83 1.91 0.99
H -1.38 1.08 1.89
H -2.27 -0.15 1.00
H -1.26 -1.12 2.96
H 0.25 -2.05 0.47
H -0.02 -2.99 1.96
H -1.66 -0.76 -1.24
H -0.38 -0.24 -3.30